Calculated isomers (isolated molecules, 298.15 K, from a machine-learned potential, ±0.009 eV):

C6H12N4

| isomer | relative enthalpy (eV) |
| --- | --- |
| [N-]=[N+]=N[C@H]1CCC[C@H]1CN | 0.022 |
| [N-]=[N+]=N[C@H]1CCC[C@@H]1CN | 0.000 |

C7H12N2O

| isomer | relative enthalpy (eV) |
| --- | --- |
| NC[C@H]1C(=O)N[C@H]1C1CC1 | 0.061 |
| NC[C@H]1C(=O)N[C@@H]1C1CC1 | 0.000 |

C13H13ClO

| isomer | relative enthalpy (eV) |
| --- | --- |
| C=C(/C=C\CC(C)=O)c1ccc(Cl)cc1 | 0.041 |
| C=C(/C=C/CC(C)=O)c1ccc(Cl)cc1 | 0.000 |